Computed electron affinities of radicals (isolated molecules, 298.15 K, ±2 kJ/mol)

| radical | anion | electron affinity (kJ/mol) |
| --- | --- | --- |
| [NH]c1cccc(NC(=O)CC=O)c1 | [NH-]c1cccc(NC(=O)CC=O)c1 | 198.5 |
| Nc1cccc([N]C(=O)CC=O)c1 | Nc1cccc([N-]C(=O)CC=O)c1 | 292.1 |
| Nc1cccc(NC(=O)[CH]C=O)c1 | Nc1cccc(NC(=O)[CH-]C=O)c1 | 304.0 |